Isomers (computed, isolated molecules, 298.15 K)

C12H11FO2 (±0.03 eV)

isomer: ΔH relative to the lowest isomer listed (eV)
- OCCc1ccc(-c2ccc(F)cc2)o1: 0.000
- COc1ccc(-c2ccc(CF)o2)cc1: 0.451
- C=C/C=C(/C(=O)CO)c1ccc(F)cc1: 0.601
- C#C[C@H](O)Cc1ccc(C(C)=O)c(F)c1: 1.351

C16H23N3O3 (±0.014 eV)

- C#C[C@](C)(O)C[C@@]1([C@@](C)(OCO)c2cnccn2)CCCN1: 0.000
- C#C[C@](C)(O)C[C@]1([C@](C)(OCO)c2cnccn2)CCCN1: 0.092
- C#C[C@](C)(O)C[C@@]1([C@](C)(OCO)c2cnccn2)CCCN1: 0.118
- C#C[C@](C)(O)C[C@]1([C@@](C)(OCO)c2cnccn2)CCCN1: 0.160

C12H9N5O (±0.03 eV)

- O=C(Nc1cccc2cncnc12)n1cccn1: 0.000
- O=C(Cc1ccccn1)c1ccc2[nH]nnc2n1: 1.398
- O[C@H](c1cnncn1)c1ccnc2cccnc12: 1.593

C9H10N2 (±0.02 eV)

- CC(C)c1ncccc1C#N: 0.000
- CC(C)c1cccnc1C#N: 0.131
- C=Cc1cnc(C2CC2)nc1: 1.259
- C#Cc1cnc(C(C)C)nc1: 1.515
- C#Cc1cccnc1N(C)C: 1.958
- C#Cc1ncccc1N(C)C: 2.257

C13H12N4O2S (±0.013 eV)

- NS(=O)(=O)c1ccc(/N=C/c2cnnc3c2CC3)cc1: 0.000
- NS(=O)(=O)c1ccc(/N=C\c2cnnc3c2CC3)cc1: 0.101

C6H11BrN2O3 (±0.01 eV)

- CO[C@]1(Br)CC[C@H]1NOC(N)=O: 0.000
- CO[C@]1(Br)CC[C@@H]1NOC(N)=O: 0.092

C10H10N2O3S (±0.03 eV)

- C[S@](=O)[C@@H]1C(=O)NC(=O)[C@H]1c1ccncc1: 0.000
- CS(=O)(=O)CNC(=O)c1cccc(C#N)c1: 0.114
- CS(=O)(=O)c1cccc(C(=O)NCC#N)c1: 0.371
- CS(=O)(=O)[C@H](C#N)NC(=O)c1ccccc1: 0.488
- CS[C@H]1NC(=O)[C@@H]1c1ccc([N+](=O)[O-])cc1: 2.984
- CS[C@H]1C(=O)N[C@@H]1c1ccc([N+](=O)[O-])cc1: 2.997

C6H9ClO3 (±0.009 eV)

- COC(=O)/C=C/[C@H](O)CCl: 0.000
- COC(=O)/C=C\[C@H](O)CCl: 0.028